## Computed geometry (gas phase, Å, at the energy minimum)

### Clc1ccc([C@H]2C[C@H]2Cc2ccccc2)cc1, C16H15Cl

32
Clc1ccc([C@H]2C[C@H]2Cc2ccccc2)cc1 C16H15Cl
H 0.317 -2.123 2.018
H -1.234 -1.479 -1.586
C -1.394 0.297 2.550
H -1.154 -0.368 3.371
C 0.946 -0.049 1.681
H 2.862 -0.321 -1.148
C 1.897 -0.218 -1.624
Cl 0.334 2.015 -4.542
C -0.391 -0.871 -1.887
C 0.906 -1.989 -0.098
H 0.006 1.690 -0.195
H 0.319 -2.882 -0.266
C -2.011 2.016 0.463
C 0.916 -1.522 1.346
H 2.582 1.340 -2.945
H -2.244 2.686 -0.352
H 2.983 -1.545 0.572
C 2.128 -2.180 0.758
H -1.501 0.165 -3.412
C -0.417 0.589 1.597
C -2.664 0.852 2.463
H -3.964 2.150 1.347
H -3.407 0.618 3.212
H 2.376 -3.188 1.056
C -0.553 0.054 -2.908
C 0.829 -1.018 -1.220
H 1.349 0.070 2.690
C -0.740 1.456 0.555
C 1.751 0.721 -2.641
C 0.524 0.851 -3.273
C -2.977 1.714 1.416
H 1.629 0.467 1.005

Rotational constants (GHz): 0.589, 0.315, 0.228

### Clc1ccc([C@H]2C[C@H]2c2ccco2)cc1, C13H11ClO

26
Clc1ccc([C@H]2C[C@H]2c2ccco2)cc1 C13H11ClO
C 3.132 0.527 -0.053
C 0.931 1.358 -0.497
C -1.794 -0.067 0.607
H 3.578 -1.437 -0.780
H 2.444 2.457 0.572
C -1.488 -1.299 -1.615
C 0.600 0.172 -1.155
C -1.652 0.998 2.518
C -1.380 -0.299 2.793
H -2.088 -1.643 -2.442
C -1.973 -0.104 -0.846
H -0.924 0.551 -2.668
C -1.477 -0.996 1.545
C 2.192 1.543 0.056
H -1.331 -2.047 1.371
H -1.143 -0.710 3.757
H -2.868 0.384 -1.210
Cl 4.703 0.742 0.645
H -0.999 -2.078 -1.047
H -1.711 1.884 3.122
C -0.755 0.002 -1.750
C 2.832 -0.660 -0.705
H 1.323 -1.753 -1.758
C 1.564 -0.828 -1.251
H 0.187 2.137 -0.400
O -1.906 1.164 1.191

Rotational constants (GHz): 0.911, 0.347, 0.290

### FC(F)(F)[C@H]1C[C@H]1S, C4H5F3S

13
FC(F)(F)[C@H]1C[C@H]1S C4H5F3S
H 0.219 -1.222 1.724
C -0.760 0.360 -1.223
S -0.168 1.173 1.932
C 1.384 -0.294 0.101
C 0.265 -0.340 1.103
F -0.741 -0.066 -2.495
H -0.248 -1.620 -0.608
H 2.104 -1.096 0.099
H 1.766 0.684 -0.147
F -0.267 1.597 -1.216
F -2.050 0.441 -0.864
H -1.492 0.981 1.950
C -0.010 -0.597 -0.355

Rotational constants (GHz): 2.893, 1.270, 1.102

### FC(F)(F)O[C@H]1C[C@@H]1C1CCC1, C8H11F3O

23
FC(F)(F)O[C@H]1C[C@@H]1C1CCC1 C8H11F3O
C -1.194 -1.046 -2.488
C -0.436 0.200 -0.906
O 1.099 0.617 2.541
H -2.137 -0.598 -2.798
F 0.691 -1.571 2.364
H -2.043 -1.321 -0.397
H 0.911 -0.444 -2.496
H 2.156 1.989 0.632
H -0.413 -1.967 -0.662
C -1.118 -1.188 -0.952
H -1.194 0.981 -0.807
C 1.110 1.836 0.421
H -0.128 0.884 -3.049
H 1.449 -0.314 0.090
C 0.664 0.432 0.079
F 1.382 -0.713 4.214
F -0.635 -0.363 3.537
C 0.349 1.029 1.412
C -0.074 0.014 -2.398
H -1.007 -1.932 -3.089
H 0.597 2.665 -0.043
C 0.639 -0.488 3.145
H -0.671 1.296 1.649

Rotational constants (GHz): 1.884, 0.496, 0.437

### FC(F)(F)O[C@H]1C[C@H]1[C@H]1CO1, C6H7F3O2

18
FC(F)(F)O[C@H]1C[C@H]1[C@H]1CO1 C6H7F3O2
C 1.371 0.493 -1.358
C -0.784 -2.328 0.296
H -0.538 -0.571 -1.784
H -0.384 1.852 -1.176
O 0.519 1.527 0.685
C 0.268 -1.343 0.074
C 0.242 1.146 -0.651
C -0.565 1.765 1.440
H -1.670 -2.298 -0.325
H -0.903 -2.775 1.274
C 0.146 -0.314 -0.987
H 1.544 0.747 -2.391
H 0.914 -1.088 0.907
H 2.254 0.310 -0.764
F -1.319 2.754 0.950
F -0.155 2.111 2.646
O 0.421 -2.686 -0.392
F -1.361 0.698 1.556

Rotational constants (GHz): 1.951, 0.738, 0.619

### FC(F)(F)O[C@H]1C[C@H]1[C@@H]1CO1, C6H7F3O2

18
FC(F)(F)O[C@H]1C[C@H]1[C@@H]1CO1 C6H7F3O2
O 1.296 -0.295 -0.820
C -0.406 0.590 0.710
O -0.060 -1.181 2.390
H -1.217 1.999 -0.837
H -1.257 0.233 -1.303
C -1.484 -1.060 2.339
C -0.668 -0.800 1.156
F 2.648 0.850 -2.166
C 1.801 -0.178 -2.058
H -0.466 1.331 1.495
F 2.454 -1.290 -2.339
H -2.026 -1.993 2.424
C -0.830 1.005 -0.680
H 1.250 1.721 -0.258
H -0.621 -1.561 0.387
C 0.617 0.851 -0.344
F 0.859 0.001 -2.988
H -1.889 -0.222 2.892

Rotational constants (GHz): 2.406, 0.584, 0.538